**Calculated acidities (isolated molecules, 298.15 K, from a machine-learned potential, ±2 kJ/mol)**

CC(=O)NCC(C(=O)O)c1ccc(C#N)cc1

ion formed: atom, deprotonation enthalpy (kJ/mol)
CC(=O)NCC(C(=O)[O-])c1ccc(C#N)cc1: O, 1354
CC(=O)[N-]CC(C(=O)O)c1ccc(C#N)cc1: N, 1396
CC(=O)NC[C-](C(=O)O)c1ccc(C#N)cc1: C, 1401
[CH2-]C(=O)NCC(C(=O)O)c1ccc(C#N)cc1: C, 1525

CC(=O)NCC(C(=O)O)c1ccc(F)cc1

CC(=O)NCC(C(=O)[O-])c1ccc(F)cc1: O, 1370
CC(=O)[N-]CC(C(=O)O)c1ccc(F)cc1: N, 1411
CC(=O)NC[C-](C(=O)O)c1ccc(F)cc1: C, 1458
[CH2-]C(=O)NCC(C(=O)O)c1ccc(F)cc1: C, 1547

CC(=O)NCC(C)C(=O)O

CC(=O)NCC(C)C(=O)[O-]: O, 1393
CC(=O)[N-]CC(C)C(=O)O: N, 1425
CC(=O)NC[C-](C)C(=O)O: C, 1495
[CH2-]C(=O)NCC(C)C(=O)O: C, 1497

CC(=O)OC(C)C(=O)O

CC(=O)OC(C)C(=O)[O-]: O, 1412
[CH2-]C(=O)OC(C)C(=O)O: C, 1461
CC(=O)O[C-](C)C(=O)O: C, 1517

CC(=O)OC(CB(O)O)C(=O)O

CC(=O)OC(CB(O)O)C(=O)[O-]: O, 1366
CC(=O)O[C-](CB(O)O)C(=O)O: C, 1502
CC(=O)OC(CB([O-])O)C(=O)O: O, 1504

CC(=O)OC(CCCO)C(=O)O

CC(=O)OC(CCCO)C(=O)[O-]: O, 1369
CC(=O)O[C-](CCCO)C(=O)O: C, 1512
CC(=O)OC(CCC[O-])C(=O)O: O, 1547

CC(=O)OC(Cc1ccc(Cl)cc1)C(=O)O

CC(=O)OC(Cc1ccc(Cl)cc1)C(=O)[O-]: O, 1390
[CH2-]C(=O)OC(Cc1ccc(Cl)cc1)C(=O)O: C, 1468
CC(=O)O[C-](Cc1ccc(Cl)cc1)C(=O)O: C, 1499

CC(=O)OC(Cc1ccco1)C(=O)O

CC(=O)OC(Cc1ccco1)C(=O)[O-]: O, 1399
[CH2-]C(=O)OC(Cc1ccco1)C(=O)O: C, 1451
CC(=O)O[C-](Cc1ccco1)C(=O)O: C, 1501